**Enthalpies of isomers (calculated, isolated molecules, 298.15 K)**

C6H11NO3 (±0.2 kcal/mol)

isomer                     ΔH relative to the lowest isomer listed (kcal/mol)
CN(C)[C@@H](O)/C=C\C(=O)O  0.3
CN(C)[C@@H](O)/C=C/C(=O)O  0.0

C5H10N2O2 (±0.19 kcal/mol)

isomer                 ΔH relative to the lowest isomer listed (kcal/mol)
CCC/C=N\C[N+](=O)[O-]  3.1
CCC/C=N/C[N+](=O)[O-]  0.0

C20H23NO3 (±1 kcal/mol)

isomer                                              ΔH relative to the lowest isomer listed (kcal/mol)
OCC[C@@H]1CCNC[C@@H]1COc1ccc(C#Cc2ccccc2)o1         66.9
O=C(Oc1ccccc1)c1cccc(CCN2CCCCOC2)c1                 15.6
CCOc1cc(OC)ccc1CC(=O)[C@@H]1CCCc2cnccc21            13.2
O=C(Nc1ccc2ccccc2c1)[C@@H]1CCCCO[C@@H]2CCO[C@@H]21  0.0